Computed conformers of C=CCC(=O)N(C)Cc1ccccc1 (isolated molecules, atoms numbered as in the SMILES, hydrogens last, machine-learned potential, ±0.1 kcal/mol)

conformer	shape	ΔE (kcal/mol)
1	C1-C2-C3-C4 -2°; C2-C3-C4-O5 -98°; C3-C4-N6-C7 -7°; C4-N6-C8-C9 98°; N6-C8-C9-C10 -69°	0.00
2	C1-C2-C3-C4 -129°; C2-C3-C4-O5 -89°; C3-C4-N6-C7 -6°; C4-N6-C8-C9 102°; N6-C8-C9-C10 -61°	0.25
3	C1-C2-C3-C4 -129°; C2-C3-C4-O5 -105°; C3-C4-N6-C7 6°; C4-N6-C8-C9 -100°; N6-C8-C9-C10 -112°	0.53
4	C1-C2-C3-C4 -128°; C2-C3-C4-O5 -5°; C3-C4-N6-C7 -12°; C4-N6-C8-C9 96°; N6-C8-C9-C10 108°	0.68
5	C1-C2-C3-C4 130°; C2-C3-C4-O5 0°; C3-C4-N6-C7 11°; C4-N6-C8-C9 -95°; N6-C8-C9-C10 -108°	0.70